## Reaction enthalpies from bond strengths, calculated (isolated molecules, 298.15 K, bond dissociation enthalpies in kJ/mol, ±2 kJ/mol)

CB(C)CC(F)F + chlorine (ClCl) -> FC(F)Cl + CB(C)CCl; broken C-C in CB(C)CC(F)F 377.1, Cl-Cl in chlorine (ClCl) 242.0; formed C-Cl in FC(F)Cl 360.9, C-Cl in CB(C)CCl 326.7; ΔH 619.1 - 687.6 = -68.5 kJ/mol